Conformers of NC[C@@H](N)CCl, calculated (isolated molecules, atoms numbered as in the SMILES, hydrogens last, ±0.4 kJ/mol)

| conformer | shape | energy above the lowest (kJ/mol) |
| --- | --- | --- |
| 1 | H7-N1-C2-C3 56°; N1-C2-C3-N4 -63°; C2-C3-N4-H12 -70°; C2-C3-C5-Cl6 175° | 0.0 |
| 2 | H7-N1-C2-C3 89°; N1-C2-C3-N4 -55°; C2-C3-N4-H12 69°; C2-C3-C5-Cl6 67° | 1.6 |
| 3 | H7-N1-C2-C3 -80°; N1-C2-C3-N4 54°; C2-C3-N4-H12 171°; C2-C3-C5-Cl6 175° | 2.1 |
| 4 | H7-N1-C2-C3 170°; N1-C2-C3-N4 174°; C2-C3-N4-H12 176°; C2-C3-C5-Cl6 174° | 2.4 |
| 5 | H7-N1-C2-C3 85°; N1-C2-C3-N4 -176°; C2-C3-N4-H12 -173°; C2-C3-C5-Cl6 -60° | 2.5 |